## Enthalpies of isomers of C9H9BrN4O, computed (gas phase, 298.15 K, from a machine-learned potential, ±0.011 eV)

isomer	ΔH relative to the lowest isomer listed (eV)
C[C@]1(C#C[C@@H]2Nc3n[nH]nc32)OC[C@H]1Br	0.000
C[C@]1(C#C[C@H]2Nc3n[nH]nc32)OC[C@H]1Br	0.012
C[C@]1(C#C[C@H]2Nc3n[nH]nc32)OC[C@@H]1Br	0.021
C[C@]1(C#C[C@@H]2Nc3n[nH]nc32)OC[C@@H]1Br	0.023